Proton affinities, calculated (isolated molecules, 298.15 K, machine-learned potential, ±1.8 kJ/mol):

C=CC=NC=O:

| ion formed | atom | proton affinity (kJ/mol) |
| --- | --- | --- |
| C=CC=[NH+]C=O | N | 885 |
| C=CC=NC=[OH+] | O | 846 |

C=CC=NCC:

| ion formed | atom | proton affinity (kJ/mol) |
| --- | --- | --- |
| C=CC=[NH+]CC | N | 946 |

C=CC=NCC=C:

| ion formed | atom | proton affinity (kJ/mol) |
| --- | --- | --- |
| C=CC=[NH+]CC=C | N | 946 |

C=CC=NCO:

| ion formed | atom | proton affinity (kJ/mol) |
| --- | --- | --- |
| C=CC=[NH+]CO | N | 931 |

C=CC=NCc1ccccc1:

| ion formed | atom | proton affinity (kJ/mol) |
| --- | --- | --- |
| C=CC=[NH+]Cc1ccccc1 | N | 955 |

C=CC=NCl:

| ion formed | atom | proton affinity (kJ/mol) |
| --- | --- | --- |
| C=CC=[NH+]Cl | N | 849 |

C=CC=NF:

| ion formed | atom | proton affinity (kJ/mol) |
| --- | --- | --- |
| C=CC=[NH+]F | N | 810 |

C=CC=NOC(F)(F)F:

| ion formed | atom | proton affinity (kJ/mol) |
| --- | --- | --- |
| C=CC=[NH+]OC(F)(F)F | N | 812 |
| C=CC=N[OH+]C(F)(F)F | O | 687 |

C=CC=NOc1ccccc1:

| ion formed | atom | proton affinity (kJ/mol) |
| --- | --- | --- |
| C=CC=[NH+]Oc1ccccc1 | N | 876 |
| C=CC=N[OH+]c1ccccc1 | O | 779 |

C=CC=NS:

| ion formed | atom | proton affinity (kJ/mol) |
| --- | --- | --- |
| C=CC=[NH+]S | N | 881 |
| C=CC=N[SH2+] | S | 776 |

C=CC=NS(C)(=O)=O:

| ion formed | atom | proton affinity (kJ/mol) |
| --- | --- | --- |
| C=CC=[NH+]S(C)(=O)=O | N | 874 |
| C=CC=NS(C)(=O)=[OH+] | O | 833 |

C=CC=N[N+](=O)[O-]:

| ion formed | atom | proton affinity (kJ/mol) |
| --- | --- | --- |
| C=CC=[NH+][N+](=O)[O-] | N | 821 |